Bond strengths (computed, gas phase, 298.15 K, from a machine-learned potential, ±0.5 kcal/mol):

**O=C(O)c1cocc1[N+](=O)[O-]**

{"bond": "C-O", "radicals_formed": "O=[C]c1cocc1[N+](=O)[O-] + [OH]", "bond_dissociation_enthalpy_kcal_per_mol": 110.7}
{"bond": "C-C", "radicals_formed": "O=[C]O + O=[N+]([O-])c1[c]coc1", "bond_dissociation_enthalpy_kcal_per_mol": 111.7}
{"bond": "O-H", "radicals_formed": "[O]C(=O)c1cocc1[N+](=O)[O-] + [H]", "bond_dissociation_enthalpy_kcal_per_mol": 112.1}
{"bond": "C-H", "radicals_formed": "O=C(O)c1[c]occ1[N+](=O)[O-] + [H]", "bond_dissociation_enthalpy_kcal_per_mol": 123.0}
{"bond": "C-H", "radicals_formed": "O=C(O)c1co[c]c1[N+](=O)[O-] + [H]", "bond_dissociation_enthalpy_kcal_per_mol": 122.4}
{"bond": "C-N", "radicals_formed": "O=C(O)c1[c]coc1 + O=[N+][O-]", "bond_dissociation_enthalpy_kcal_per_mol": 74.0}

**O=Cc1cocc1C(=O)O**

{"bond": "C-C", "radicals_formed": "[CH]=O + O=C(O)c1[c]coc1", "bond_dissociation_enthalpy_kcal_per_mol": 106.7}
{"bond": "C-C", "radicals_formed": "O=Cc1[c]coc1 + O=[C]O", "bond_dissociation_enthalpy_kcal_per_mol": 114.9}
{"bond": "C-O", "radicals_formed": "O=[C]c1cocc1C=O + [OH]", "bond_dissociation_enthalpy_kcal_per_mol": 111.0}
{"bond": "C-H", "radicals_formed": "O=[C]c1cocc1C(=O)O + [H]", "bond_dissociation_enthalpy_kcal_per_mol": 93.7}
{"bond": "C-H", "radicals_formed": "O=Cc1[c]occ1C(=O)O + [H]", "bond_dissociation_enthalpy_kcal_per_mol": 120.0}
{"bond": "C-H", "radicals_formed": "O=Cc1co[c]c1C(=O)O + [H]", "bond_dissociation_enthalpy_kcal_per_mol": 122.6}
{"bond": "O-H", "radicals_formed": "[O]C(=O)c1cocc1C=O + [H]", "bond_dissociation_enthalpy_kcal_per_mol": 112.6}

**O=Cc1cocc1C(F)(F)F**

{"bond": "C-C", "radicals_formed": "[CH]=O + FC(F)(F)c1[c]coc1", "bond_dissociation_enthalpy_kcal_per_mol": 104.7}
{"bond": "C-C", "radicals_formed": "O=Cc1[c]coc1 + F[C](F)F", "bond_dissociation_enthalpy_kcal_per_mol": 116.3}
{"bond": "C-F", "radicals_formed": "O=Cc1cocc1[C](F)F + [F]", "bond_dissociation_enthalpy_kcal_per_mol": 121.1}
{"bond": "C-H", "radicals_formed": "O=[C]c1cocc1C(F)(F)F + [H]", "bond_dissociation_enthalpy_kcal_per_mol": 90.7}
{"bond": "C-H", "radicals_formed": "O=Cc1[c]occ1C(F)(F)F + [H]", "bond_dissociation_enthalpy_kcal_per_mol": 121.0}
{"bond": "C-H", "radicals_formed": "O=Cc1co[c]c1C(F)(F)F + [H]", "bond_dissociation_enthalpy_kcal_per_mol": 121.8}